Conformers, calculated (isolated molecules, atoms numbered as in the SMILES, hydrogens last, from a machine-learned potential, ±0.1 kcal/mol)

**CC(=O)CC(=O)CCC(=O)c1ccc(Cl)cc1**

| conformer | shape | relative energy (kcal/mol) |
| --- | --- | --- |
| 1 | C1-C2-C4-C5 -82°; C2-C4-C5-O6 108°; C4-C5-C7-C8 153°; C5-C7-C8-C9 -64°; C7-C8-C9-O10 0° | 0.00 |
| 2 | C1-C2-C4-C5 73°; C2-C4-C5-O6 -5°; C4-C5-C7-C8 145°; C5-C7-C8-C9 -65°; C7-C8-C9-O10 2° | 1.02 |
| 3 | C1-C2-C4-C5 176°; C2-C4-C5-O6 -118°; C4-C5-C7-C8 138°; C5-C7-C8-C9 -65°; C7-C8-C9-O10 1° | 1.04 |
| 4 | C1-C2-C4-C5 69°; C2-C4-C5-O6 -93°; C4-C5-C7-C8 -43°; C5-C7-C8-C9 -61°; C7-C8-C9-O10 7° | 1.93 |

**CC(=O)CC(=O)CCC(=O)c1ccc(F)cc1**

| conformer | shape | relative energy (kcal/mol) |
| --- | --- | --- |
| 1 | C1-C2-C4-C5 -83°; C2-C4-C5-O6 108°; C4-C5-C7-C8 152°; C5-C7-C8-C9 -64°; C7-C8-C9-O10 2° | 0.00 |
| 2 | C1-C2-C4-C5 -75°; C2-C4-C5-O6 5°; C4-C5-C7-C8 -144°; C5-C7-C8-C9 64°; C7-C8-C9-O10 -1° | 1.01 |
| 3 | C1-C2-C4-C5 62°; C2-C4-C5-O6 8°; C4-C5-C7-C8 141°; C5-C7-C8-C9 -63°; C7-C8-C9-O10 3° | 1.18 |
| 4 | C1-C2-C4-C5 -90°; C2-C4-C5-O6 99°; C4-C5-C7-C8 -146°; C5-C7-C8-C9 64°; C7-C8-C9-O10 -2° | 1.45 |
| 5 | C1-C2-C4-C5 -69°; C2-C4-C5-O6 94°; C4-C5-C7-C8 43°; C5-C7-C8-C9 61°; C7-C8-C9-O10 -7° | 1.94 |

**CC(=O)CCC(=O)CO**

| conformer | shape | relative energy (kcal/mol) |
| --- | --- | --- |
| 1 | C1-C2-C4-C5 -175°; C2-C4-C5-C6 65°; C4-C5-C6-O7 31°; C5-C6-C8-O9 -173°; C6-C8-O9-H19 -7°; hydrogen bond O9-H···O7 2.04 Å | 0.00 |
| 2 | C1-C2-C4-C5 179°; C2-C4-C5-C6 63°; C4-C5-C6-O7 52°; C5-C6-C8-O9 25°; C6-C8-O9-H19 54°; hydrogen bond O9-H···O3 2.05 Å | 1.19 |
| 3 | C1-C2-C4-C5 -177°; C2-C4-C5-C6 -179°; C4-C5-C6-O7 -2°; C5-C6-C8-O9 -180°; C6-C8-O9-H19 0°; hydrogen bond O9-H···O7 2.02 Å | 1.52 |
| 4 | C1-C2-C4-C5 -173°; C2-C4-C5-C6 -171°; C4-C5-C6-O7 10°; C5-C6-C8-O9 -176°; C6-C8-O9-H19 -4°; hydrogen bond O9-H···O7 2.02 Å | 1.58 |

**CC(=O)CCC(=O)F**

| conformer | shape | relative energy (kcal/mol) |
| --- | --- | --- |
| 1 | C1-C2-C4-C5 -163°; C2-C4-C5-C6 69°; C4-C5-C6-O7 6° | 0.00 |
| 2 | C1-C2-C4-C5 -180°; C2-C4-C5-C6 180°; C4-C5-C6-O7 -1° | 0.75 |
| 3 | C1-C2-C4-C5 177°; C2-C4-C5-C6 -58°; C4-C5-C6-O7 152° | 1.67 |
| 4 | C1-C2-C4-C5 -173°; C2-C4-C5-C6 -176°; C4-C5-C6-O7 -114° | 1.87 |
| 5 | C1-C2-C4-C5 -179°; C2-C4-C5-C6 178°; C4-C5-C6-O7 115° | 1.89 |